Vibrations, computed (isolated molecules, harmonic)

**C=CCOC[Si](C)(C)C, C7H16OSi**

Vibrational wavenumbers, cm⁻¹: 27, 59, 65, 114, 137, 154, 155, 161, 176, 195, 197, 213, 239, 324, 344, 566, 584, 620, 678, 687, 701, 718, 719, 780, 826, 866, 886, 886, 942, 948, 983, 1014, 1046, 1100, 1186, 1239, 1267, 1287, 1288, 1295, 1309, 1319, 1420, 1452, 1457, 1461, 1461, 1467, 1471, 1478, 1483, 1511, 1699, 2954, 2964, 2985, 2994, 3027, 3029, 3029, 3109, 3110, 3112, 3112, 3118, 3119, 3155, 3167, 3255
Zero-point energy: 5.821 eV
Entropy at 298.15 K (vibrations below 60 cm^-1 counted as 60): 484.7 J/(mol K)
Rotational constants (GHz): 2.439, 0.632, 0.600

**C=CCOCc1ccccc1, C10H12O**

Vibrational wavenumbers, cm⁻¹: 20, 32, 77, 173, 193, 208, 243, 346, 410, 421, 474, 564, 580, 626, 643, 710, 752, 823, 863, 917, 933, 943, 981, 991, 1007, 1014, 1018, 1035, 1047, 1049, 1095, 1118, 1168, 1173, 1196, 1234, 1272, 1292, 1319, 1332, 1356, 1398, 1428, 1454, 1488, 1498, 1511, 1532, 1635, 1654, 1700, 2970, 2998, 3004, 3088, 3155, 3168, 3169, 3180, 3189, 3197, 3207, 3256
Zero-point energy: 5.302 eV
Entropy at 298.15 K (vibrations below 60 cm^-1 counted as 60): 421.1 J/(mol K)
Rotational constants (GHz): 2.520, 0.576, 0.534